Calculated weakest bonds of unstable molecules (isolated molecules, 298.15 K, machine-learned potential, ±0.5 kcal/mol)

| molecule | weakest bond | bond dissociation enthalpy (kcal/mol) |
| --- | --- | --- |
| C=CCC(=O)OO[N+](=O)[O-] | N-O | 28.6 |
| COOC(=O)C[Si](C)(C)C | O-O | 35.9 |